## Reaction thermochemistry, computed (isolated molecules, 298.15 K, ±3 kJ/mol)

| reaction | heat of reaction (kJ/mol) |
| --- | --- |
| CC1CCC(CN)CC1 + methane, C ⇌ CC1CCC(C)CC1 + methylamine, CN | 17 |
| CC1CCC(CN)CC1 + chlorine, ClCl ⇌ CC1CCC(Cl)(CN)CC1 + hydrogen chloride, Cl | -147 |